Conformers, computed (gas phase, atoms numbered as in the SMILES, hydrogens last, ±0.1 kcal/mol)

C[Si](C)(C)c1c[nH]c(OC(=O)c2conn2)c1:

conformer,shape,ΔE (kcal/mol)
1,C1-Si2-C5-C6 0°; N7-C8-O9-C10 -1°; C8-O9-C10-O11 0°; O9-C10-C12-C13 180°; hydrogen bond N7-H···O11 2.06 Å,0.00
2,C1-Si2-C5-C6 0°; N7-C8-O9-C10 -1°; C8-O9-C10-O11 0°; O9-C10-C12-C13 1°; hydrogen bond N7-H···O11 2.05 Å,0.33
3,C1-Si2-C5-C6 131°; N7-C8-O9-C10 -179°; C8-O9-C10-O11 0°; O9-C10-C12-C13 -179°,0.84
4,C1-Si2-C5-C6 5°; N7-C8-O9-C10 -180°; C8-O9-C10-O11 0°; O9-C10-C12-C13 0°,2.31
5,C1-Si2-C5-C6 55°; N7-C8-O9-C10 -179°; C8-O9-C10-O11 0°; O9-C10-C12-C13 0°,2.96

C[Si](C)(C)c1c[nH]c(S[C@@H]2CCN2)c1:

conformer,shape,ΔE (kcal/mol)
1,C1-Si2-C5-C6 123°; N7-C8-S9-C10 57°; C8-S9-C10-C11 45°; hydrogen bond N7-H···N13 2.28 Å,0.00
2,C1-Si2-C5-C6 -121°; N7-C8-S9-C10 -90°; C8-S9-C10-C11 54°,2.12
3,C1-Si2-C5-C6 -119°; N7-C8-S9-C10 86°; C8-S9-C10-C11 159°,2.37
4,C1-Si2-C5-C6 -14°; N7-C8-S9-C10 -105°; C8-S9-C10-C11 41°,2.82
5,C1-Si2-C5-C6 -123°; N7-C8-S9-C10 -72°; C8-S9-C10-C11 165°,2.87